**Isomers, computed (gas phase, 298.15 K, from a machine-learned potential, ±1.9 kJ/mol)**

C9H15F:

isomer: ΔH relative to the lowest isomer listed (kJ/mol)
- C=C[C@@H](CF)C[C@@H](C)C=C: 0
- CC(C)(C)[C@@H]1C[C@H]1/C=C\F: 1
- CC#CC[C@@H](F)C(C)(C)C: 5
- CC(C)(C)C=C=CCCF: 19

C2H5N5O2S:

- Nc1n[nH]c(S(N)(=O)=O)n1: 0
- NS(=O)(=O)Cc1nn[nH]n1: 87
- NS(=O)(=O)Cn1ncnn1: 122
- Cn1nnc(S(N)(=O)=O)n1: 135